Molecules relaxed and distorted: computed positions (bohr); atoms in the order of the SMILES, hydrogens last

# CSC[C@@H](C#N)P(C)C

Relaxed:
atom x y z
C1 -0.064 2.802 5.779
S2 -2.549 3.654 3.603
C3 -2.524 0.982 1.478
C4 -0.677 1.190 -0.743
C5 1.952 1.168 0.074
N6 4.053 1.013 0.668
P7 -1.307 -1.362 -3.125
C8 1.243 -0.690 -5.370
C9 0.070 -4.097 -1.502
H10 1.772 2.753 4.866
H11 -0.477 0.989 6.656
H12 -0.064 4.257 7.231
H13 -2.170 -0.730 2.569
H14 -4.430 0.851 0.709
H15 -1.025 2.972 -1.722
H16 3.090 -0.620 -4.461
H17 1.251 -2.176 -6.796
H18 0.880 1.096 -6.325
H19 0.097 -5.670 -2.829
H20 -1.110 -4.647 0.092
H21 1.992 -3.737 -0.847

0.0229 hartree higher:
atom x y z
C1 -0.063 2.841 5.771
S2 -2.540 3.660 3.570
C3 -2.506 0.978 1.456
C4 -0.696 1.180 -0.746
C5 1.989 1.197 0.071
N6 3.994 1.063 0.640
P7 -1.270 -1.436 -3.044
C8 1.317 -0.713 -5.312
C9 0.064 -4.048 -1.567
H10 1.787 2.737 4.829
H11 -0.405 0.960 6.607
H12 -0.033 4.263 7.191
H13 -2.125 -0.757 2.514
H14 -4.491 0.839 0.657
H15 -0.954 2.942 -1.775
H16 3.027 -0.611 -4.442
H17 1.227 -2.213 -6.825
H18 0.873 1.006 -6.342
H19 0.127 -5.735 -2.887
H20 -1.099 -4.688 0.128
H21 2.055 -3.766 -0.799

# C#CNC(=O)N[Si](C)(C)C

Relaxed:
atom x y z
C1 -3.732 0.706 -6.899
C2 -3.248 2.129 -5.188
N3 -2.662 3.631 -3.229
C4 -1.343 2.858 -1.073
O5 -0.861 4.386 0.575
N6 -0.687 0.382 -0.991
Si7 1.033 -0.902 1.559
C8 1.390 -4.290 0.670
C9 -0.800 -0.544 4.525
C10 4.149 0.692 1.795
H11 -4.167 -0.512 -8.430
H12 -3.124 5.473 -3.261
H13 -1.204 -0.675 -2.490
H14 2.386 -4.496 -1.123
H15 -0.443 -5.220 0.500
H16 2.472 -5.302 2.103
H17 -2.621 -1.499 4.394
H18 0.228 -1.344 6.121
H19 -1.141 1.451 4.906
H20 5.252 -0.086 3.352
H21 3.886 2.707 2.128
H22 5.238 0.457 0.061

0.2651 hartree higher:
atom x y z
C1 -3.747 1.032 -6.910
C2 -3.152 2.008 -5.185
N3 -2.979 3.622 -3.222
C4 -1.175 2.741 -1.333
O5 -0.795 4.213 0.507
N6 -0.705 0.651 -0.958
Si7 0.552 -0.761 1.501
C8 1.693 -4.417 0.689
C9 -0.752 -0.440 4.535
C10 4.021 0.914 1.640
H11 -4.055 -0.451 -8.262
H12 -3.149 5.394 -3.540
H13 -1.041 -0.554 -2.598
H14 2.300 -4.283 -1.095
H15 -0.347 -5.216 0.420
H16 2.419 -5.276 2.152
H17 -2.746 -1.507 4.198
H18 0.077 -1.567 6.043
H19 -1.189 1.371 4.936
H20 5.168 -0.017 3.221
H21 3.875 2.533 2.096
H22 5.408 0.226 -0.165

# CC/C(=N\CBr)OC

Relaxed:
atom x y z
C1 2.567 -1.189 -3.075
C2 0.370 0.586 -2.468
C3 -0.123 0.705 0.320
N4 -2.004 -0.096 1.593
C5 -4.092 -1.185 0.297
Br6 -3.408 -4.654 -0.902
O7 1.818 1.810 1.515
C8 1.621 1.972 4.202
H9 4.281 -0.562 -2.133
H10 2.911 -1.222 -5.102
H11 2.137 -3.103 -2.461
H12 0.823 2.495 -3.100
H13 -1.322 -0.032 -3.457
H14 -4.690 -0.167 -1.386
H15 -5.667 -1.425 1.581
H16 3.340 2.906 4.814
H17 1.474 0.095 5.023
H18 -0.035 3.064 4.739

0.0187 hartree higher:
atom x y z
C1 2.549 -1.158 -3.117
C2 0.393 0.625 -2.486
C3 -0.088 0.703 0.309
N4 -1.946 -0.064 1.639
C5 -4.062 -1.080 0.278
Br6 -3.402 -4.697 -0.968
O7 1.836 1.897 1.456
C8 1.664 1.823 4.205
H9 4.228 -0.486 -2.118
H10 3.032 -1.214 -5.077
H11 2.208 -3.138 -2.368
H12 0.876 2.557 -3.022
H13 -1.205 0.076 -3.577
H14 -4.659 -0.272 -1.372
H15 -5.642 -1.333 1.637
H16 3.206 2.892 4.809
H17 1.572 0.085 5.014
H18 -0.060 2.914 4.823

# O=C1N[C@@H](O)[C@H]1S

Relaxed:
atom x y z
O1 3.348 1.925 2.411
C2 1.719 1.340 0.947
N3 1.631 1.078 -1.614
C4 -1.009 0.264 -1.746
O5 -1.431 -2.095 -2.771
C6 -1.066 0.537 1.198
S7 -1.500 -2.348 2.953
H8 2.938 1.403 -2.957
H9 -2.214 1.587 -2.751
H10 -0.930 -3.341 -1.531
H11 -2.308 2.013 1.898
H12 0.819 -2.360 3.963

0.3109 hartree higher:
atom x y z
O1 3.278 1.672 2.779
C2 1.900 1.436 0.785
N3 1.358 1.261 -1.415
C4 -0.767 0.334 -1.703
O5 -1.387 -2.030 -2.581
C6 -0.970 0.294 1.073
S7 -1.637 -2.076 3.260
H8 3.168 1.721 -2.907
H9 -2.503 1.503 -2.433
H10 -0.909 -3.050 -1.876
H11 -2.409 1.805 1.662
H12 0.593 -2.432 3.958

# O=C(Cl)CC(=O)CF

0.0152 hartree higher:
atom x y z
O1 -2.731 2.180 1.754
C2 -2.757 -0.026 1.275
Cl3 -5.822 -1.659 1.243
C4 -0.709 -1.855 0.643
C5 1.842 -0.418 0.405
O6 3.632 -0.742 1.839
C7 2.008 1.761 -1.500
F8 0.140 1.504 -3.449
H9 -0.313 -3.298 2.039
H10 -0.984 -2.743 -1.274
H11 3.901 1.453 -2.483
H12 1.885 3.703 -0.642

Relaxed:
atom x y z
O1 -2.673 2.097 1.786
C2 -2.798 -0.073 1.242
Cl3 -5.736 -1.680 1.162
C4 -0.612 -1.777 0.611
C5 1.826 -0.283 0.474
O6 3.554 -0.631 1.917
C7 2.038 1.715 -1.562
F8 0.118 1.459 -3.311
H9 -0.448 -3.213 2.075
H10 -1.014 -2.703 -1.185
H11 3.848 1.517 -2.517
H12 1.899 3.573 -0.690

# CSc1cccc(C2CCC2)c1

0.2635 hartree higher:
atom x y z
C1 -5.508 4.062 -4.366
S2 -4.728 3.894 -1.195
C3 -3.005 0.807 -0.721
C4 -4.744 -1.140 -1.479
C5 -3.704 -3.338 -0.959
C6 -1.039 -3.537 0.373
C7 0.188 -1.289 0.887
C8 2.968 -1.711 1.250
C9 3.544 -0.372 4.064
C10 6.147 0.203 2.989
C11 4.749 -0.226 0.053
C12 -1.011 0.763 0.124
H13 -6.883 2.416 -4.790
H14 -6.187 5.670 -4.936
H15 -3.846 3.618 -5.632
H16 -6.821 -0.860 -1.796
H17 -4.775 -4.938 -1.072
H18 -0.372 -5.524 0.683
H19 3.501 -3.434 1.543
H20 2.702 1.606 4.104
H21 3.326 -1.259 5.807
H22 7.761 -1.253 2.994
H23 7.146 2.234 3.215
H24 4.626 1.682 -0.463
H25 6.187 -1.333 -1.209
H26 0.119 2.833 0.495

Relaxed:
atom x y z
C1 -5.592 3.985 -4.430
S2 -4.667 4.157 -1.149
C3 -3.338 1.117 -0.729
C4 -4.745 -1.069 -1.178
C5 -3.654 -3.418 -0.769
C6 -1.185 -3.597 0.121
C7 0.236 -1.434 0.606
C8 2.892 -1.624 1.557
C9 3.676 -0.193 3.992
C10 6.285 0.280 2.775
C11 5.047 -0.195 0.178
C12 -0.869 0.922 0.153
H13 -7.033 2.553 -4.727
H14 -6.371 5.825 -4.910
H15 -3.960 3.603 -5.615
H16 -6.681 -0.926 -1.816
H17 -4.737 -5.115 -1.118
H18 -0.352 -5.437 0.449
H19 3.410 -3.612 1.742
H20 2.609 1.558 4.174
H21 3.588 -1.226 5.768
H22 7.612 -1.217 3.254
H23 7.180 2.100 3.098
H24 4.343 1.558 -0.644
H25 6.108 -1.230 -1.247
H26 0.196 2.639 0.473